Conformers (calculated, isolated molecules, atoms numbered as in the SMILES, hydrogens last, from a machine-learned potential, ±0.1 kcal/mol)

CSc1c(Oc2ccccc2)cc(NO)c2[nH]ccc12:

| conformer | shape | relative energy (kcal/mol) |
| --- | --- | --- |
| 1 | C1-S2-C3-C4 -62°; C3-C4-O5-C6 -84°; C4-O5-C6-C7 -2°; C12-C13-N14-O15 -145°; C13-N14-O15-H31 -140°; hydrogen bond N17-H···O15 2.30 Å | 0.00 |
| 2 | C1-S2-C3-C4 -111°; C3-C4-O5-C6 79°; C4-O5-C6-C7 15°; C12-C13-N14-O15 -148°; C13-N14-O15-H31 -138°; hydrogen bond N17-H···O15 2.26 Å | 0.13 |
| 3 | C1-S2-C3-C4 -64°; C3-C4-O5-C6 -92°; C4-O5-C6-C7 -177°; C12-C13-N14-O15 157°; C13-N14-O15-H31 -116°; hydrogen bond N17-H···O15 2.18 Å | 0.32 |
| 4 | C1-S2-C3-C4 -109°; C3-C4-O5-C6 78°; C4-O5-C6-C7 -164°; C12-C13-N14-O15 -8°; C13-N14-O15-H31 119° | 0.95 |

CSc1c(S(=O)(=O)[C@H]2CCSC2)cc2[nH]cnc2c1OC(F)(F)F:

| conformer | shape | relative energy (kcal/mol) |
| --- | --- | --- |
| 1 | C1-S2-C3-C4 -89°; C3-C4-S5-O6 -178°; C4-S5-C8-C9 -171°; C18-C19-O20-C21 -86°; C19-O20-C21-F22 -56° | 0.00 |
| 2 | C1-S2-C3-C4 -89°; C3-C4-S5-O6 -179°; C4-S5-C8-C9 -177°; C18-C19-O20-C21 -86°; C19-O20-C21-F22 68° | 0.77 |
| 3 | C1-S2-C3-C4 117°; C3-C4-S5-O6 179°; C4-S5-C8-C9 -174°; C18-C19-O20-C21 84°; C19-O20-C21-F22 172° | 1.13 |
| 4 | C1-S2-C3-C4 -118°; C3-C4-S5-O6 -178°; C4-S5-C8-C9 64°; C18-C19-O20-C21 -84°; C19-O20-C21-F22 -53° | 1.66 |
| 5 | C1-S2-C3-C4 -118°; C3-C4-S5-O6 179°; C4-S5-C8-C9 57°; C18-C19-O20-C21 48°; C19-O20-C21-F22 145° | 2.76 |